Vibrations, computed (gas phase, harmonic)

CC(=O)c1cc(S)ccc1[Si](C)(C)C, C11H16OSSi

Frequencies (harmonic, cm-1): 25, 51, 78, 104, 106, 114, 138, 143, 151, 165, 191, 201, 232, 233, 248, 252, 313, 320, 339, 388, 419, 449, 503, 545, 621, 624, 645, 685, 691, 699, 707, 737, 765, 790, 838, 840, 865, 868, 873, 898, 940, 974, 984, 1046, 1071, 1112, 1155, 1179, 1267, 1282, 1285, 1292, 1300, 1318, 1395, 1420, 1457, 1464, 1468, 1469, 1479, 1480, 1486, 1489, 1506, 1580, 1627, 1740, 2718, 3021, 3028, 3028, 3049, 3097, 3099, 3101, 3107, 3121, 3150, 3151, 3166, 3178, 3193, 3203
Zero-point energy: 149.4 kcal/mol
Entropy at 298.15 K (vibrations below 60 cm^-1 counted as 60): 555.3 J/(mol K)
Rotational constants (GHz): 0.845, 0.354, 0.272

CC(=O)c1cc(SC2(C(C)=O)CCNCC2)nc2ccccc12, C18H20N2O2S

Frequencies (harmonic, cm-1): 22, 34, 42, 56, 93, 101, 104, 129, 133, 148, 160, 168, 179, 202, 226, 237, 284, 291, 320, 338, 344, 367, 384, 408, 423, 438, 482, 493, 515, 521, 527, 555, 579, 590, 607, 623, 631, 650, 672, 732, 780, 795, 799, 810, 834, 855, 887, 888, 893, 900, 917, 924, 960, 987, 988, 1005, 1009, 1029, 1032, 1043, 1044, 1050, 1064, 1120, 1135, 1160, 1165, 1175, 1185, 1190, 1205, 1240, 1263, 1265, 1291, 1298, 1320, 1342, 1351, 1360, 1368, 1383, 1392, 1393, 1400, 1404, 1443, 1465, 1473, 1478, 1484, 1488, 1490, 1490, 1492, 1499, 1503, 1544, 1594, 1627, 1657, 1749, 1763, 3025, 3039, 3042, 3049, 3052, 3055, 3079, 3094, 3096, 3107, 3123, 3132, 3161, 3167, 3187, 3198, 3204, 3209, 3246, 3500
Zero-point energy: 219.7 kcal/mol
Entropy at 298.15 K (vibrations below 60 cm^-1 counted as 60): 629.4 J/(mol K)
Rotational constants (GHz): 0.413, 0.159, 0.133

CC(=O)c1cc(Sc2ccnnn2)c(N)c(CC#N)n1, C12H10N6OS

Frequencies (harmonic, cm-1): 22, 37, 42, 49, 57, 89, 114, 134, 138, 160, 162, 226, 235, 260, 299, 333, 336, 352, 361, 391, 405, 426, 440, 481, 490, 525, 543, 563, 591, 612, 659, 678, 691, 753, 755, 784, 789, 849, 855, 917, 934, 942, 965, 968, 984, 1005, 1006, 1046, 1087, 1101, 1140, 1148, 1190, 1206, 1238, 1271, 1289, 1296, 1329, 1359, 1400, 1409, 1441, 1461, 1466, 1476, 1496, 1555, 1586, 1599, 1610, 1678, 1752, 2292, 3051, 3056, 3128, 3135, 3170, 3197, 3212, 3218, 3546, 3652
Zero-point energy: 133.9 kcal/mol
Entropy at 298.15 K (vibrations below 60 cm^-1 counted as 60): 586.6 J/(mol K)
Rotational constants (GHz): 0.412, 0.218, 0.168

CC(=O)c1cc2c(c(N)c1NN)CCSCC2, C12H17N3OS

Frequencies (harmonic, cm-1): 48, 52, 62, 96, 130, 145, 166, 194, 209, 248, 256, 279, 300, 316, 347, 367, 379, 391, 400, 433, 453, 494, 508, 533, 573, 596, 628, 631, 654, 678, 710, 722, 725, 788, 802, 855, 870, 892, 909, 940, 960, 968, 1008, 1016, 1033, 1046, 1057, 1099, 1123, 1166, 1174, 1219, 1223, 1230, 1238, 1274, 1296, 1301, 1316, 1322, 1332, 1353, 1362, 1383, 1404, 1463, 1468, 1469, 1481, 1485, 1490, 1496, 1512, 1549, 1620, 1655, 1668, 1681, 1700, 3035, 3041, 3047, 3051, 3053, 3081, 3093, 3098, 3103, 3125, 3166, 3204, 3444, 3476, 3506, 3570, 3670
Zero-point energy: 179.0 kcal/mol
Entropy at 298.15 K (vibrations below 60 cm^-1 counted as 60): 532.9 J/(mol K)
Rotational constants (GHz): 0.718, 0.279, 0.211